## Conformers, calculated (isolated molecules, atoms numbered as in the SMILES, hydrogens last, ±0.004 eV)

### CCNN[C@@H]1CCCN[C@@]2(N(C)C)O[C@H](S)NC[C@@H]12

| conformer | shape | energy above the lowest (eV) |
| --- | --- | --- |
| 1 | C1-C2-N3-N4 -60°; C2-N3-N4-C5 -158°; N3-N4-C5-C6 -56°; N9-C10-N11-C12 -180°; O14-C15-S16-H42 87°; N9 on C10 axial; N11 on C10 equatorial; S16 on C15 equatorial; C5 on C19 equatorial | 0.000 |
| 2 | C1-C2-N3-N4 -175°; C2-N3-N4-C5 -146°; N3-N4-C5-C6 72°; N9-C10-N11-C12 64°; O14-C15-S16-H42 -66°; N9 on C10 axial; N11 on C10 equatorial; S16 on C15 equatorial; C5 on C19 equatorial | 0.001 |
| 3 | C1-C2-N3-N4 -74°; C2-N3-N4-C5 154°; N3-N4-C5-C6 -72°; N9-C10-N11-C12 -175°; O14-C15-S16-H42 -179°; N9 on C10 axial; N11 on C10 equatorial; S16 on C15 equatorial; C5 on C19 equatorial | 0.049 |
| 4 | C1-C2-N3-N4 -177°; C2-N3-N4-C5 -176°; N3-N4-C5-C6 -161°; N9-C10-N11-C12 -173°; O14-C15-S16-H42 85°; N9 on C10 axial; N11 on C10 equatorial; S16 on C15 equatorial; C5 on C19 equatorial | 0.055 |
| 5 | C1-C2-N3-N4 176°; C2-N3-N4-C5 161°; N3-N4-C5-C6 -72°; N9-C10-N11-C12 -175°; O14-C15-S16-H42 -41°; N9 on C10 axial; N11 on C10 equatorial; S16 on C15 equatorial; C5 on C19 equatorial | 0.096 |

### CCNN[C@@H]1CCCN[C@]2(N(C)C)O[C@@H](S)NC[C@@H]12

| conformer | shape | energy above the lowest (eV) |
| --- | --- | --- |
| 1 | C1-C2-N3-N4 169°; C2-N3-N4-C5 112°; N3-N4-C5-C6 75°; N9-C10-N11-C12 65°; O14-C15-S16-H42 -179° | 0.000 |
| 2 | C1-C2-N3-N4 -73°; C2-N3-N4-C5 103°; N3-N4-C5-C6 -146°; N9-C10-N11-C12 178°; O14-C15-S16-H42 -37° | 0.106 |
| 3 | C1-C2-N3-N4 172°; C2-N3-N4-C5 112°; N3-N4-C5-C6 -60°; N9-C10-N11-C12 -60°; O14-C15-S16-H42 72° | 0.139 |
| 4 | C1-C2-N3-N4 -73°; C2-N3-N4-C5 102°; N3-N4-C5-C6 -146°; N9-C10-N11-C12 -49°; O14-C15-S16-H42 176° | 0.176 |
| 5 | C1-C2-N3-N4 174°; C2-N3-N4-C5 -179°; N3-N4-C5-C6 -142°; N9-C10-N11-C12 -176°; O14-C15-S16-H42 179° | 0.209 |

### N#CSc1onnc1OC(F)(F)F

| conformer | shape | energy above the lowest (eV) |
| --- | --- | --- |
| 1 | C2-S3-C4-O5 -76°; N7-C8-O9-C10 90°; C8-O9-C10-F11 -179° | 0.000 |
| 2 | C2-S3-C4-O5 -79°; N7-C8-O9-C10 -18°; C8-O9-C10-F11 -173° | 0.035 |

### C=C(C)[C@@H]1C(=O)NC(=O)[C@H]1CCl

| conformer | shape | energy above the lowest (eV) |
| --- | --- | --- |
| 1 | C1-C2-C4-C5 -134°; C8-C10-C11-Cl12 64° | 0.000 |
| 2 | C1-C2-C4-C5 111°; C8-C10-C11-Cl12 65° | 0.036 |
| 3 | C1-C2-C4-C5 7°; C8-C10-C11-Cl12 63° | 0.046 |
| 4 | C1-C2-C4-C5 -130°; C8-C10-C11-Cl12 -77° | 0.148 |
| 5 | C1-C2-C4-C5 117°; C8-C10-C11-Cl12 -80° | 0.173 |

### CN[C@@]1(Cl)CC[C@]1(C)S(=O)(=O)c1onnc1C#N

| conformer | shape | energy above the lowest (eV) |
| --- | --- | --- |
| 1 | C1-N2-C3-Cl4 -63°; C6-C7-S9-O10 -155°; C7-S9-C12-O13 62° | 0.000 |
| 2 | C1-N2-C3-Cl4 55°; C6-C7-S9-O10 -163°; C7-S9-C12-O13 65° | 0.012 |
| 3 | C1-N2-C3-Cl4 -59°; C6-C7-S9-O10 -52°; C7-S9-C12-O13 -179° | 0.063 |
| 4 | C1-N2-C3-Cl4 -60°; C6-C7-S9-O10 -42°; C7-S9-C12-O13 85° | 0.075 |
| 5 | C1-N2-C3-Cl4 53°; C6-C7-S9-O10 -166°; C7-S9-C12-O13 97° | 0.079 |

### NNc1ccnnc1S(=O)(=O)Nc1ccncc1C(F)F

| conformer | shape | energy above the lowest (eV) |
| --- | --- | --- |
| 1 | H22-N1-N2-C3 -133°; N1-N2-C3-C4 10°; N7-C8-S9-O10 81°; C8-S9-N12-C13 -56°; S9-N12-C13-C14 -57°; hydrogen bond N2-H···O11 2.00 Å | 0.000 |
| 2 | H22-N1-N2-C3 133°; N1-N2-C3-C4 -9°; N7-C8-S9-O10 148°; C8-S9-N12-C13 54°; S9-N12-C13-C14 25°; hydrogen bond N2-H···O10 2.00 Å | 0.114 |
| 3 | H22-N1-N2-C3 -73°; N1-N2-C3-C4 9°; N7-C8-S9-O10 -129°; C8-S9-N12-C13 78°; S9-N12-C13-C14 56°; hydrogen bond N2-H···O10 2.16 Å | 0.132 |
| 4 | H22-N1-N2-C3 131°; N1-N2-C3-C4 -8°; N7-C8-S9-O10 151°; C8-S9-N12-C13 62°; S9-N12-C13-C14 5°; hydrogen bond N2-H···O10 1.99 Å | 0.147 |